## Enthalpies of isomers, calculated (gas phase, 298.15 K, ±1.1 kJ/mol)

### C7H9BrO2

isomer                 enthalpy above the lowest of these (kJ/mol)
O=C(O)C/C(=C\Br)C1CC1  0
O=C(O)C/C(=C/Br)C1CC1  5

### C17H26FNO4S

isomer                                                   enthalpy above the lowest of these (kJ/mol)
C[C@@H](Oc1ccc(F)cn1)S(=O)(=O)[C@@H]1CCCCC[C@@H](CCO)C1  0
C[C@@H](Oc1ccc(F)cn1)S(=O)(=O)[C@H]1CCCCC[C@@H](CCO)C1   7
C[C@@H](Oc1ccc(F)cn1)S(=O)(=O)[C@@H]1CCCCC[C@H](CCO)C1   8
C[C@@H](Oc1ccc(F)cn1)S(=O)(=O)[C@H]1CCCCC[C@H](CCO)C1    19